Calculated positions (Å) and forces (eV/Å, ±0.009), a distorted molecule. Atoms in the order of the SMILES, hydrogens last

O=CCC(=O)C[C@H](O)[N+](=O)[O-]

Energy above the relaxed shape: 3.81 eV

O1: at (-0.14, 2.47, -1.81); force (4.76, -1.59, 2.79)
C2: at (1.06, 2.30, -1.26); force (-9.28, -0.05, -0.61)
C3: at (1.39, 1.57, -0.03); force (-4.47, -6.94, -6.82)
C4: at (0.03, 0.63, 0.42); force (3.51, 3.06, 2.94)
O5: at (-0.21, 0.77, 1.64); force (-0.56, -1.11, -2.78)
C6: at (-0.59, -0.28, -0.54); force (-0.52, -1.90, -2.31)
C7: at (-1.23, -1.56, 0.15); force (1.85, 2.79, 0.22)
O8: at (-2.12, -1.23, 1.06); force (-2.41, 2.31, 3.51)
N9: at (-0.13, -2.21, 0.95); force (4.19, 0.73, -16.63)
O10: at (0.84, -2.54, 0.14); force (-1.14, 0.62, 0.77)
O11: at (-0.12, -2.45, 1.99); force (-1.13, -2.53, 14.89)
H12: at (1.68, 2.88, -1.75); force (4.31, 2.66, -2.26)
H13: at (1.73, 2.14, 0.65); force (2.45, 3.85, 5.34)
H14: at (2.15, 0.87, -0.49); force (-0.34, 0.24, 1.24)
H15: at (0.10, -0.66, -1.35); force (-0.07, 0.52, 1.36)
H16: at (-1.29, 0.26, -1.24); force (0.02, -0.26, 1.28)
H17: at (-1.56, -2.28, -0.56); force (-0.38, -0.46, -0.37)
H18: at (-1.75, -0.56, 1.78); force (-0.78, -1.94, -2.55)